**Calculated electron affinities of radicals (gas phase, 298.15 K, machine-learned potential, ±0.6 kcal/mol)**

radical: anion; electron affinity (kcal/mol)
- COP(=O)(OC)c1ccc(C[O])cc1: COP(=O)(OC)c1ccc(C[O-])cc1; 56.2
- COc1ccc(-c2ccc(C[NH])cc2)cc1: COc1ccc(-c2ccc(C[NH-])cc2)cc1; 24.2
- COc1ccc(B([O])O)cc1: COc1ccc(B([O-])O)cc1; 75.1